Calculated conformers (gas phase, atoms numbered as in the SMILES, hydrogens last, from a machine-learned potential, ±0.004 eV)

C#CCN(C)C(=O)Cc1ccco1

conformer,shape,energy above the lowest (eV)
1,C2-C3-N4-C5 68°; C3-N4-C6-O7 -9°; N4-C6-C8-C9 -74°; C6-C8-C9-C10 -26°,0.000
2,C2-C3-N4-C5 68°; C3-N4-C6-O7 -7°; N4-C6-C8-C9 -75°; C6-C8-C9-C10 -12°,0.001
3,C2-C3-N4-C5 -69°; C3-N4-C6-O7 -167°; N4-C6-C8-C9 -77°; C6-C8-C9-C10 -59°,0.018
4,C2-C3-N4-C5 79°; C3-N4-C6-O7 170°; N4-C6-C8-C9 -78°; C6-C8-C9-C10 -68°,0.025
5,C2-C3-N4-C5 -78°; C3-N4-C6-O7 -164°; N4-C6-C8-C9 65°; C6-C8-C9-C10 -132°,0.033

C=C(C)CC(=O)N(C)CC#N

conformer,shape,energy above the lowest (eV)
1,C1-C2-C4-C5 -132°; C2-C4-C5-O6 -102°; C4-C5-N7-C8 -9°; C5-N7-C9-C10 98°,0.000
2,C1-C2-C4-C5 -131°; C2-C4-C5-O6 -102°; C4-C5-N7-C8 12°; C5-N7-C9-C10 -103°,0.005
3,C1-C2-C4-C5 11°; C2-C4-C5-O6 -102°; C4-C5-N7-C8 -14°; C5-N7-C9-C10 92°,0.007
4,C1-C2-C4-C5 7°; C2-C4-C5-O6 -101°; C4-C5-N7-C8 5°; C5-N7-C9-C10 -107°,0.026
5,C1-C2-C4-C5 -130°; C2-C4-C5-O6 -103°; C4-C5-N7-C8 172°; C5-N7-C9-C10 82°,0.027

C=C(C)CC(=O)N(C)CC(C)=O

conformer,shape,energy above the lowest (eV)
1,C1-C2-C4-C5 -133°; C2-C4-C5-O6 -100°; C4-C5-N7-C8 -15°; C5-N7-C9-C10 72°; N7-C9-C10-C11 -164°,0.000
2,C1-C2-C4-C5 0°; C2-C4-C5-O6 100°; C4-C5-N7-C8 18°; C5-N7-C9-C10 -71°; N7-C9-C10-C11 156°,0.018
3,C1-C2-C4-C5 -119°; C2-C4-C5-O6 -95°; C4-C5-N7-C8 -7°; C5-N7-C9-C10 97°; N7-C9-C10-C11 -40°,0.054
4,C1-C2-C4-C5 -130°; C2-C4-C5-O6 -106°; C4-C5-N7-C8 7°; C5-N7-C9-C10 -99°; N7-C9-C10-C11 37°,0.068

C=C(C)CC(=O)N(C)CC(F)(F)F

conformer,shape,energy above the lowest (eV)
1,C1-C2-C4-C5 126°; C2-C4-C5-O6 103°; C4-C5-N7-C8 -1°; C5-N7-C9-C10 -101°; N7-C9-C10-F11 177°,0.000
2,C1-C2-C4-C5 -131°; C2-C4-C5-O6 -103°; C4-C5-N7-C8 -179°; C5-N7-C9-C10 94°; N7-C9-C10-F11 -60°,0.002
3,C1-C2-C4-C5 -127°; C2-C4-C5-O6 -93°; C4-C5-N7-C8 2°; C5-N7-C9-C10 -101°; N7-C9-C10-F11 57°,0.006
4,C1-C2-C4-C5 -6°; C2-C4-C5-O6 97°; C4-C5-N7-C8 0°; C5-N7-C9-C10 102°; N7-C9-C10-F11 62°,0.020
5,C1-C2-C4-C5 11°; C2-C4-C5-O6 -107°; C4-C5-N7-C8 -4°; C5-N7-C9-C10 100°; N7-C9-C10-F11 -177°,0.020

C=C(C)CC(=O)N(C)CN(C)C

conformer,shape,energy above the lowest (eV)
1,C1-C2-C4-C5 -127°; C2-C4-C5-O6 -105°; C4-C5-N7-C8 3°; C5-N7-C9-N10 -111°; N7-C9-N10-C11 71°,0.000
2,C1-C2-C4-C5 -131°; C2-C4-C5-O6 -95°; C4-C5-N7-C8 175°; C5-N7-C9-N10 -122°; N7-C9-N10-C11 66°,0.011
3,C1-C2-C4-C5 16°; C2-C4-C5-O6 -96°; C4-C5-N7-C8 -3°; C5-N7-C9-N10 117°; N7-C9-N10-C11 169°,0.015
4,C1-C2-C4-C5 4°; C2-C4-C5-O6 -99°; C4-C5-N7-C8 5°; C5-N7-C9-N10 -109°; N7-C9-N10-C11 69°,0.016
5,C1-C2-C4-C5 -113°; C2-C4-C5-O6 7°; C4-C5-N7-C8 7°; C5-N7-C9-N10 -107°; N7-C9-N10-C11 -169°,0.027

C=C(C)CC(=O)N(C)C[S@](C)=O

conformer,shape,energy above the lowest (eV)
1,C1-C2-C4-C5 122°; C2-C4-C5-O6 89°; C4-C5-N7-C8 -1°; C5-N7-C9-S10 -106°; N7-C9-S10-C11 53°,0.000
2,C1-C2-C4-C5 -120°; C2-C4-C5-O6 -98°; C4-C5-N7-C8 -1°; C5-N7-C9-S10 -105°; N7-C9-S10-C11 57°,0.019
3,C1-C2-C4-C5 11°; C2-C4-C5-O6 -98°; C4-C5-N7-C8 2°; C5-N7-C9-S10 -104°; N7-C9-S10-C11 58°,0.028
4,C1-C2-C4-C5 -115°; C2-C4-C5-O6 11°; C4-C5-N7-C8 2°; C5-N7-C9-S10 -102°; N7-C9-S10-C11 58°,0.040
5,C1-C2-C4-C5 130°; C2-C4-C5-O6 103°; C4-C5-N7-C8 13°; C5-N7-C9-S10 -83°; N7-C9-S10-C11 110°,0.056